Conformers (computed, gas phase, atoms numbered as in the SMILES, hydrogens last, machine-learned potential, ±0.4 kJ/mol)

C[C@@H]1[C@@H]2CC[C@H](C#N)[C@@H]2[C@@H]1NO:

conformer,shape,ΔE (kJ/mol)
1,C9-C10-N11-O12 176°; C10-N11-O12-H26 127°,0.0
2,C9-C10-N11-O12 -68°; C10-N11-O12-H26 123°,8.2
3,C9-C10-N11-O12 55°; C10-N11-O12-H26 128°,13.8
4,C9-C10-N11-O12 179°; C10-N11-O12-H26 -126°,15.1

C[C@@H]1[C@@H]2CC[C@H](C#N)[C@@H]2[C@H]1NO:

conformer,shape,ΔE (kJ/mol)
1,C9-C10-N11-O12 42°; C10-N11-O12-H26 128°,0.0
2,C9-C10-N11-O12 179°; C10-N11-O12-H26 -129°,2.8
3,C9-C10-N11-O12 -56°; C10-N11-O12-H26 -114°,6.0
4,C9-C10-N11-O12 166°; C10-N11-O12-H26 123°,6.6
5,C9-C10-N11-O12 41°; C10-N11-O12-H26 127°,9.1

C[C@@H]1[C@@H]2CC[C@@H](NN)[C@H]12:

conformer,shape,ΔE (kJ/mol)
1,C5-C6-N7-N8 -170°; C6-N7-N8-H21 29°,0.0
2,C5-C6-N7-N8 -63°; C6-N7-N8-H21 -86°,1.4
3,C5-C6-N7-N8 -75°; C6-N7-N8-H21 158°,2.4
4,C5-C6-N7-N8 -178°; C6-N7-N8-H21 -31°,3.0
5,C5-C6-N7-N8 51°; C6-N7-N8-H21 -35°,4.1

C[C@@H]1[C@@H]2CC[C@@H](O)[C@H]2[C@H]1Oc1ccccc1:

conformer,shape,ΔE (kJ/mol)
1,C5-C6-O7-H27 175°; C8-C9-O10-C11 -73°; C9-O10-C11-C12 -4°,0.0
2,C5-C6-O7-H27 144°; C8-C9-O10-C11 172°; C9-O10-C11-C12 1°,4.2

C[C@@H]1[C@@H]2CC[C@H](O)[C@@H]2[C@H]1Oc1ccccc1:

conformer,shape,ΔE (kJ/mol)
1,C5-C6-O7-H27 60°; C8-C9-O10-C11 -78°; C9-O10-C11-C12 -179°,0.0
2,C5-C6-O7-H27 -177°; C8-C9-O10-C11 -178°; C9-O10-C11-C12 -175°,0.0
3,C5-C6-O7-H27 -69°; C8-C9-O10-C11 -178°; C9-O10-C11-C12 3°,4.0
4,C5-C6-O7-H27 -176°; C8-C9-O10-C11 -74°; C9-O10-C11-C12 135°,7.8
5,C5-C6-O7-H27 65°; C8-C9-O10-C11 175°; C9-O10-C11-C12 -122°,10.3

C[C@@H]1[C@@H]2CCC[C@@H](C#N)[C@]12NC(=O)c1ccc2ccccc2c1:

conformer,shape,ΔE (kJ/mol)
1,C7-C10-N11-C12 -72°; C10-N11-C12-O13 -7°; N11-C12-C14-C15 -158°,0.0
2,C7-C10-N11-C12 -71°; C10-N11-C12-O13 -7°; N11-C12-C14-C15 21°,0.8
3,C7-C10-N11-C12 73°; C10-N11-C12-O13 6°; N11-C12-C14-C15 159°,1.3
4,C7-C10-N11-C12 71°; C10-N11-C12-O13 6°; N11-C12-C14-C15 -23°,2.1
5,C7-C10-N11-C12 77°; C10-N11-C12-O13 11°; N11-C12-C14-C15 36°,2.6